Computed conformers (gas phase, atoms numbered as in the SMILES, hydrogens last, ±0.1 kcal/mol):

CC(=O)C/C=C\[C@H]1C[C@@H]1C1CCC1:

conformer	shape	relative energy (kcal/mol)
1	C1-C2-C4-C5 -70°; C2-C4-C5-C6 -76°; C5-C6-C7-C8 150°; C8-C9-C10-C11 -161°	0.00
2	C1-C2-C4-C5 79°; C2-C4-C5-C6 -104°; C5-C6-C7-C8 -136°; C8-C9-C10-C11 89°	1.23
3	C1-C2-C4-C5 -71°; C2-C4-C5-C6 -85°; C5-C6-C7-C8 -147°; C8-C9-C10-C11 -138°	1.94
4	C1-C2-C4-C5 -78°; C2-C4-C5-C6 108°; C5-C6-C7-C8 66°; C8-C9-C10-C11 94°	1.94
5	C1-C2-C4-C5 64°; C2-C4-C5-C6 100°; C5-C6-C7-C8 -144°; C8-C9-C10-C11 -38°	1.95

CC(=O)[C@H](Sc1oc(C)cc1[N+](=O)[O-])c1nnns1:

conformer	shape	relative energy (kcal/mol)
1	C1-C2-C4-S5 -78°; C2-C4-S5-C6 -71°; C4-S5-C6-O7 -92°; C10-C11-N12-O13 -2°; C2-C4-C15-N16 -159°	0.00
2	C1-C2-C4-S5 -82°; C2-C4-S5-C6 168°; C4-S5-C6-O7 106°; C10-C11-N12-O13 -164°; C2-C4-C15-N16 -158°	0.67
3	C1-C2-C4-S5 -46°; C2-C4-S5-C6 -56°; C4-S5-C6-O7 1°; C10-C11-N12-O13 -1°; C2-C4-C15-N16 -143°	3.21
4	C1-C2-C4-S5 -152°; C2-C4-S5-C6 59°; C4-S5-C6-O7 5°; C10-C11-N12-O13 -2°; C2-C4-C15-N16 -98°	4.21

CC(C)(C)[C@H]1CCC=C[C@H]1CCO:

conformer	shape	relative energy (kcal/mol)
1	C1-C2-C5-C6 73°; C9-C10-C11-C12 -48°; C10-C11-C12-O13 -54°; C11-C12-O13-H35 -63°	0.00
2	C1-C2-C5-C6 -169°; C9-C10-C11-C12 -53°; C10-C11-C12-O13 -172°; C11-C12-O13-H35 -176°	0.33
3	C1-C2-C5-C6 -176°; C9-C10-C11-C12 65°; C10-C11-C12-O13 -66°; C11-C12-O13-H35 50°	0.92
4	C1-C2-C5-C6 -52°; C9-C10-C11-C12 63°; C10-C11-C12-O13 -173°; C11-C12-O13-H35 61°	1.50
5	C1-C2-C5-C6 -44°; C9-C10-C11-C12 -61°; C10-C11-C12-O13 69°; C11-C12-O13-H35 46°	1.53